**Heats of reaction, computed (gas phase, 298.15 K, ±0.05 eV)**

reaction: type, ΔH (eV), ΔG (eV)
- Cc1ccc(C(=O)OC2CCCC3(B(O)O)CCSCCC3C2)s1 + chlorine (ClCl) → Cc1ccc(C(=O)OC2CCC(Cl)C3(B(O)O)CCSCCC3C2)s1 + hydrogen chloride (Cl): chlorination of a saturated carbon, -1.111, -1.082
- Cc1ccc(C(=O)OC2CCCC3(B(O)O)CCSCCC3C2)s1 + chlorine (ClCl) → Cc1cc(Cl)c(C(=O)OC2CCCC3(B(O)O)CCSCCC3C2)s1 + hydrogen chloride (Cl): chlorination of the aromatic ring, -0.902, -0.873
- Cc1ccc(C(=O)OC2CCCC3(B(O)O)CCSCCC3C2)s1 + nitric acid (O[N+](=O)[O-]) → Cc1sc(C(=O)OC2CCCC3(B(O)O)CCSCCC3C2)cc1[N+](=O)[O-] + water (O): nitration of the aromatic ring with nitric acid, -1.161, -1.065
- Cc1ccc(C(=O)OC2CCCC3(B(O)O)CCSCCC3C2)s1 + chlorine (ClCl) → Cc1ccc(C(=O)OC2CC(Cl)CC3(B(O)O)CCSCCC3C2)s1 + hydrogen chloride (Cl): chlorination of a saturated carbon, -1.099, -1.085
- Cc1ccc(C(=O)OC2CCCC3(B(O)O)CCSCCC3C2)s1 + methane (C) → Cc1ccc(C)s1 + O=COC1CCCC2(B(O)O)CCSCCC2C1: exchange of groups with methane, 0.538, 0.394
- Cc1ccc(C(=O)OC2CCCC3(B(O)O)CCSCCC3C2)s1 + chlorine (ClCl) → Cc1sc(C(=O)OC2CCCC3(B(O)O)CCSCCC3C2)cc1Cl + hydrogen chloride (Cl): chlorination of the aromatic ring, -1.155, -1.122
- Cc1ccc(C(=O)OC2CCCC3(B(O)O)CCSCCC3C2)s1 + nitric acid (O[N+](=O)[O-]) → Cc1cc([N+](=O)[O-])c(C(=O)OC2CCCC3(B(O)O)CCSCCC3C2)s1 + water (O): nitration of the aromatic ring with nitric acid, -0.827, -0.764
- Cc1ccc(C(=O)OC2CCCC3(B(O)O)CCSCCC3C2)s1 + water (O) → Cc1ccc(C(=O)O)s1 + OB(O)C12CCCC(O)CC1CCSCC2: hydrolysis of the C(=O)-O bond, 0.253, 0.154
- CS(=O)(=O)C1COC(=O)C1 + chlorine (ClCl) → CS(=O)(=O)C1CC(=O)OC1Cl + hydrogen chloride (Cl): chlorination of a saturated carbon, -1.277, -1.250
- CS(=O)(=O)C1COC(=O)C1 + chlorine (ClCl) → CS(=O)(=O)C1(Cl)COC(=O)C1 + hydrogen chloride (Cl): chlorination of a saturated carbon, -1.117, -1.095
- CS(=O)(=O)CS(=O)(=O)NCN + chlorine (ClCl) → CS(=O)(=O)C(Cl)S(=O)(=O)NCN + hydrogen chloride (Cl): chlorination of a saturated carbon, -0.828, -0.821
- CS(=O)(=O)CS(=O)(=O)NCN + chlorine (ClCl) → CS(=O)(=O)CS(=O)(=O)NC(N)Cl + hydrogen chloride (Cl): chlorination of a saturated carbon, -1.164, -1.135